# Electron affinities of radicals, computed (isolated molecules, 298.15 K, ±0.03 eV)

| radical | anion | electron affinity (eV) |
| --- | --- | --- |
| C=CC(CC[O])OC(=O)Cc1ccc(OC)cc1 | C=CC(CC[O-])OC(=O)Cc1ccc(OC)cc1 | 2.374 |
| C=CC(CCO)OC(=O)[CH]c1ccc(OC)cc1 | C=CC(CCO)OC(=O)[CH-]c1ccc(OC)cc1 | 2.098 |
| C=CC(CCl)OC(=O)[CH]C(F)F | C=CC(CCl)OC(=O)[CH-]C(F)F | 2.847 |
| [CH2]C(=O)OC(C=C)CCl | C=CC(CCl)OC([CH2-])=O | 2.088 |